# Computed tautomeric equilibria (gas phase, 298.15 K, from a machine-learned potential, ±0.5 kcal/mol)

{"tautomer_a": "C=CC(CSC)=C(O)NCC", "tautomer_b": "C=CC(CSC)C(=O)NCC", "delta_h_a_to_b_kcal_per_mol": -20.2, "delta_g_a_to_b_kcal_per_mol": -20.1}
{"tautomer_a": "C=CC(CSC)C(O)=NCC", "tautomer_b": "C=CC(CSC)C(=O)NCC", "delta_h_a_to_b_kcal_per_mol": -15.0, "delta_g_a_to_b_kcal_per_mol": -15.0}